## Bond lengths and angles of CC(=O)NC[C@@H](O)Cc1nc(Br)n[nH]1 (calculated, gas phase, atoms numbered as in the SMILES, hydrogens last)

{"bond": "C1-C2", "length_angstrom": 1.505}
{"bond": "C2=O3", "length_angstrom": 1.229}
{"bond": "C2-N4", "length_angstrom": 1.348}
{"bond": "N4-C5", "length_angstrom": 1.450}
{"bond": "C5-C6", "length_angstrom": 1.529}
{"bond": "C6-O7", "length_angstrom": 1.406}
{"bond": "C6-C8", "length_angstrom": 1.537}
{"bond": "C8-C9", "length_angstrom": 1.487}
{"bond": "C9:N10", "length_angstrom": 1.329}
{"bond": "N10:C11", "length_angstrom": 1.355}
{"bond": "C11-Br12", "length_angstrom": 1.856}
{"bond": "C11:N13", "length_angstrom": 1.316}
{"bond": "N13:N14", "length_angstrom": 1.356}
{"bond": "N14:C9", "length_angstrom": 1.342}

{"angle": "C1-C2-O3", "value_degrees": 121.6}
{"angle": "C1-C2-N4", "value_degrees": 116.2}
{"angle": "O3-C2-N4", "value_degrees": 122.2}
{"angle": "C2-N4-C5", "value_degrees": 122.2}
{"angle": "N4-C5-C6", "value_degrees": 114.7}
{"angle": "C5-C6-O7", "value_degrees": 112.6}
{"angle": "C5-C6-C8", "value_degrees": 112.4}
{"angle": "O7-C6-C8", "value_degrees": 109.0}
{"angle": "C6-C8-C9", "value_degrees": 113.9}
{"angle": "C8-C9-N10", "value_degrees": 126.6}
{"angle": "C8-C9-N14", "value_degrees": 124.5}
{"angle": "N10-C9-N14", "value_degrees": 108.9}
{"angle": "C9-N10-C11", "value_degrees": 102.7}
{"angle": "N10-C11-Br12", "value_degrees": 122.3}